Calculated tautomers (gas phase, 298.15 K, ±1.5 kJ/mol)

tautomer A: tautomer B | ΔH (A to B) (kJ/mol) | ΔG (A to B) (kJ/mol)
C=CCC(=O)NCN: C=CCC(O)=NCN | 53 | 55
C=CCC(=O)NCN: C=CC=C(O)NCN | 78 | 82